Calculated positions (Å), displacements from the relaxed shape (Å), forces (eV/Å, ±0.009) and work on the way back, half of force times distance (eV), distorted molecules. Atoms in the order of the SMILES, hydrogens last

## CC#CC(O)(O)CC(F)(F)F

atom x y z dx dy dz Fx Fy Fz work
C1 -2.665 -2.413 0.588 -0.043 0.057 0.017 3.029 -0.415 -2.051 0.094
C2 -1.425 -1.554 0.444 0.041 0.032 -0.030 -7.961 -5.313 0.660 0.258
C3 -0.504 -0.884 0.435 -0.002 -0.016 0.043 7.235 5.125 -0.824 0.066
C4 0.661 0.030 0.264 0.014 -0.018 -0.034 -0.292 0.456 2.063 0.041
O5 1.786 -0.736 0.049 0.022 0.019 0.030 -1.530 -2.331 -0.308 0.044
O6 0.867 0.795 1.437 0.039 0.024 -0.050 0.099 -1.347 2.432 0.075
C7 0.391 1.088 -0.753 0.019 0.011 0.051 -0.108 -0.433 -3.009 0.080
C8 1.441 2.195 -0.921 0.051 0.011 0.018 -5.687 -0.060 -0.608 0.151
F9 2.587 1.742 -0.950 -0.071 0.018 -0.015 5.629 -1.621 0.556 0.219
F10 1.266 3.089 0.029 -0.039 -0.008 0.007 0.535 0.978 0.355 0.013
F11 1.265 2.798 -2.120 0.046 -0.022 -0.015 -0.427 0.450 0.079 0.015
H12 -3.397 -2.099 -0.121 -0.003 0.067 0.011 -0.533 0.263 -0.448 -0.007
H13 -3.046 -2.325 1.557 -0.004 0.116 -0.017 -0.477 -0.249 1.414 0.026
H14 -2.329 -3.448 0.283 0.008 0.047 -0.064 -0.730 0.941 0.777 0.006
H15 2.533 -0.218 -0.102 0.014 -0.051 -0.014 1.611 1.513 -0.294 0.025
H16 0.986 0.154 2.217 0.065 0.026 0.021 -0.265 1.394 -1.854 0.010
H17 -0.566 1.575 -0.653 0.023 0.025 -0.030 -0.258 -0.026 0.444 0.010
H18 0.335 0.529 -1.726 0.005 -0.019 0.028 0.129 0.674 0.619 -0.003

Sum of the work: 1.123 eV. Energy above the relaxed shape: 1.080 eV

## CC(=O)c1cc(C(C)(C)C)on1

atom x y z dx dy dz Fx Fy Fz work
C1 1.072 -4.256 -0.750 0.052 0.017 -0.169 -0.267 1.548 4.451 0.370
C2 0.007 -3.037 -1.029 -0.113 0.141 0.046 6.987 -5.192 1.181 0.734
O3 -0.686 -3.461 -1.853 0.008 -0.127 0.106 -5.573 0.866 -3.737 0.275
C4 0.245 -1.744 -0.500 -0.004 0.096 -0.064 5.013 -6.403 4.380 0.458
C5 -0.397 -0.698 -0.755 0.088 -0.033 -0.016 -9.242 0.075 -9.352 0.333
C6 -0.026 0.190 -0.041 -0.043 -0.067 -0.160 6.234 12.311 10.648 1.398
C7 -0.198 1.649 0.351 0.067 -0.056 -0.024 -2.595 2.421 -0.975 0.143
C8 -0.818 1.912 1.798 -0.098 0.029 -0.028 10.228 4.045 -0.479 0.436
C9 -1.298 2.129 -0.553 0.068 -0.041 0.022 -1.826 2.141 -0.776 0.115
C10 1.069 2.633 0.071 0.059 0.116 -0.058 -1.031 -5.600 1.795 0.407
O11 1.023 -0.163 0.879 0.045 0.152 -0.003 -2.259 -4.445 -3.458 0.383
N12 1.090 -1.600 0.518 -0.030 0.043 -0.007 1.323 0.377 0.531 0.014
H13 2.135 -4.058 -0.667 0.074 -0.089 0.009 0.245 0.462 -1.073 0.016
H14 0.990 -4.409 0.386 0.151 0.040 -0.093 -0.415 -0.343 -1.185 -0.017
H15 0.808 -5.190 -1.239 -0.023 -0.016 -0.085 -0.127 0.526 -0.290 -0.010
H16 -1.204 -0.692 -1.473 0.051 -0.140 0.005 0.068 0.364 -0.050 0.024
H17 0.098 1.358 2.464 0.047 -0.195 -0.056 -2.261 2.218 -0.937 0.243
H18 -0.928 3.135 2.004 0.001 0.198 -0.013 0.327 -3.597 -0.464 0.353
H19 -1.540 1.369 2.068 0.087 0.057 0.046 -6.283 -3.779 1.430 0.348
H20 -1.567 3.211 -0.436 0.011 -0.013 -0.040 0.607 -0.539 0.468 0.003
H21 -2.297 1.681 -0.339 -0.011 0.074 0.078 0.870 -0.344 -0.559 0.039
H22 -1.010 2.143 -1.601 0.053 0.088 0.014 -0.252 -0.739 -0.313 0.041
H23 1.803 2.310 0.799 -0.006 0.110 0.001 0.562 0.148 -0.232 -0.006
H24 1.344 2.433 -0.916 -0.009 0.034 -0.018 0.792 0.067 -1.441 -0.011
H25 0.798 3.578 0.263 -0.013 0.004 -0.043 -1.126 3.410 0.438 -0.005

Sum of the work: 6.085 eV. Energy above the relaxed shape: 6.083 eV

## C#C[C@@H](O)C(=O)Cc1ccc(C)cc1

atom x y z dx dy dz Fx Fy Fz work
C1 -2.615 2.328 2.148 -0.022 0.074 0.032 0.339 -8.222 -3.583 0.365
C2 -2.582 1.143 1.625 -0.089 0.008 -0.054 0.167 6.088 3.099 0.067
C3 -2.345 -0.240 1.143 0.014 -0.021 0.017 -1.946 1.684 -1.558 0.045
O4 -3.305 -1.116 1.595 0.008 -0.017 -0.050 1.830 0.857 3.312 0.083
C5 -2.280 -0.129 -0.390 0.193 0.034 0.016 -10.009 -5.934 0.189 1.065
O6 -3.313 -0.750 -0.974 0.012 0.082 -0.030 4.286 1.969 2.387 -0.071
C7 -1.515 0.654 -1.167 -0.016 -0.050 -0.002 5.278 5.307 1.089 0.176
C8 -0.056 0.317 -0.876 0.018 0.020 0.006 -0.774 -2.790 -3.167 0.044
C9 0.682 1.103 -0.112 -0.055 0.058 -0.081 3.322 -0.467 2.945 0.224
C10 2.040 0.573 0.339 0.006 -0.059 0.085 -3.898 6.812 0.774 0.180
C11 2.476 -0.423 -0.339 -0.078 0.113 -0.039 5.914 -6.008 1.007 0.590
C12 4.102 -0.979 0.082 0.136 -0.015 0.096 -3.387 -0.049 -12.239 0.817
C13 1.694 -1.379 -1.003 -0.043 -0.096 0.145 -0.155 -0.028 -4.002 0.285
C14 0.456 -0.958 -1.498 0.016 -0.084 -0.063 6.304 7.235 8.091 0.508
H15 -2.664 3.295 2.464 0.028 0.065 -0.056 -0.204 1.918 0.682 -0.040
H16 -1.444 -0.580 1.452 -0.092 0.004 0.093 3.067 -0.761 1.289 0.083
H17 -3.809 -1.421 0.914 0.029 -0.036 0.031 -2.139 -1.043 -3.382 0.065
H18 -1.580 1.739 -0.760 0.077 0.000 0.098 -0.340 -1.491 -0.855 0.055
H19 -1.726 0.611 -2.161 0.011 0.002 0.062 -0.884 -0.151 -2.623 0.086
H20 0.284 2.006 0.344 -0.064 0.056 -0.074 0.053 -0.124 -0.123 0.001
H21 2.611 1.283 1.003 -0.036 0.057 0.084 -0.355 -1.219 -0.821 0.063
H22 4.739 -0.450 -0.846 0.077 0.028 -0.147 -1.232 -1.255 3.028 0.288
H23 4.194 -0.668 0.955 -0.066 0.028 -0.044 1.687 2.439 7.632 0.189
H24 4.060 -2.034 -0.165 -0.021 0.006 -0.032 0.333 -0.066 0.670 0.014
H25 2.223 -2.239 -1.560 0.106 -0.043 0.026 -0.970 1.138 1.399 0.058
H26 -0.129 -1.496 -1.942 0.049 -0.026 0.152 -6.286 -5.841 -5.237 0.476

Sum of the work: 5.716 eV. Energy above the relaxed shape: 5.816 eV

## COCC[C@@H](O)SC

atom x y z dx dy dz Fx Fy Fz work
C1 -2.385 -0.585 -2.199 0.026 0.058 0.053 -2.547 -4.066 -0.240 0.157
O2 -1.212 -0.640 -1.680 -0.085 -0.024 -0.001 6.793 0.179 1.235 0.291
C3 -1.100 -0.719 -0.298 0.084 0.000 -0.027 -7.851 0.007 -0.202 0.327
C4 0.181 -0.628 0.232 -0.047 -0.008 -0.036 2.793 -1.275 2.744 0.110
C5 0.708 0.685 0.038 -0.153 -0.034 0.094 5.597 3.093 -6.023 0.764
O6 0.035 1.736 0.575 -0.053 0.026 -0.019 -2.709 -3.200 1.567 -0.015
S7 2.647 0.904 0.329 0.030 0.079 -0.049 -2.327 -1.629 1.534 0.137
C8 2.556 0.352 2.156 0.009 -0.100 0.016 -0.768 4.774 -1.055 0.251
H9 -2.337 -0.447 -3.188 -0.046 0.104 0.140 0.657 0.465 -3.952 0.268
H10 -2.848 -1.568 -2.090 0.077 0.015 -0.063 -0.920 -0.069 0.173 0.041
H11 -2.983 0.148 -1.894 0.041 -0.038 -0.009 -2.657 3.114 2.093 0.123
H12 -1.470 -1.697 0.082 0.159 -0.019 0.066 -0.481 0.187 -0.509 0.057
H13 -1.945 0.078 0.029 -0.142 -0.007 -0.108 2.184 -1.436 0.305 0.167
H14 0.779 -1.476 -0.173 -0.060 -0.063 -0.011 0.122 1.094 -0.024 0.038
H15 0.138 -0.839 1.311 -0.062 -0.086 -0.039 -0.258 -0.031 -0.083 -0.011
H16 0.853 0.746 -1.231 -0.004 -0.122 -0.093 -0.826 0.304 3.129 0.162
H17 0.351 2.582 0.457 -0.152 0.023 0.035 1.685 2.207 -0.885 0.118
H18 1.710 1.021 2.585 -0.039 -0.002 -0.025 1.314 -1.361 -0.555 0.017
H19 2.430 -0.647 2.402 0.024 -0.037 0.083 0.010 -1.805 -0.015 -0.033
H20 3.480 0.829 2.459 -0.020 0.069 -0.105 0.190 -0.551 0.763 0.061

Sum of the work: 3.030 eV. Energy above the relaxed shape: 3.018 eV

## C=CCBCC(F)(F)F

atom x y z dx dy dz Fx Fy Fz work
C1 1.641 1.703 0.297 0.000 0.000 0.000 0.059 -0.158 0.204 0.000
C2 1.694 0.425 -0.100 0.000 0.000 0.000 0.119 0.874 -2.069 0.000
C3 1.328 -0.769 0.623 -0.094 -0.025 -0.194 3.370 1.129 7.192 0.870
B4 -0.097 -0.392 0.753 0.000 0.000 0.000 -2.223 0.067 -0.782 0.000
C5 -1.002 -0.960 -0.407 0.000 0.000 0.000 -0.489 0.170 -0.056 0.000
C6 -2.188 -0.124 -0.776 0.000 0.000 0.000 -0.061 -0.092 -0.035 0.000
F7 -1.826 1.090 -1.216 0.000 0.000 0.000 0.013 0.004 0.004 0.000
F8 -3.016 0.065 0.260 0.000 0.000 0.000 0.008 0.008 0.014 0.000
F9 -2.918 -0.684 -1.755 0.000 0.000 0.000 -0.042 0.012 -0.039 0.000
H10 1.496 1.961 1.337 0.000 0.000 0.000 -0.061 -0.007 0.002 0.000
H11 1.766 2.513 -0.407 0.000 0.000 0.000 0.086 -0.072 0.007 0.000
H12 1.809 0.209 -1.155 0.000 0.000 0.000 0.136 0.448 -0.294 0.000
H13 1.731 -1.679 0.359 0.000 0.000 0.000 0.428 -1.788 -1.379 0.000
H14 1.888 -0.611 1.789 0.000 0.000 0.000 -1.533 -0.512 -2.907 0.000
H15 -0.563 0.322 1.581 0.000 0.000 0.000 0.192 -0.105 0.078 0.000
H16 -1.392 -1.920 -0.053 0.000 0.000 0.000 0.000 -0.013 0.016 0.000
H17 -0.444 -1.174 -1.320 0.000 0.000 0.000 -0.001 0.035 0.044 0.000

Sum of the work: 0.870 eV. Energy above the relaxed shape: 1.015 eV